# Calculated conformers (isolated molecules, atoms numbered as in the SMILES, hydrogens last, ±0.1 kcal/mol)

## CO[C@H]1COC[C@H](CCCc2ccco2)Cc2ocnc21

conformer: shape | relative energy (kcal/mol)
- 1: C1-O2-C3-C4 170°; C6-C7-C8-C9 59°; C7-C8-C9-C10 57°; C8-C9-C10-C11 56°; C9-C10-C11-C12 -116° | 0.00
- 2: C1-O2-C3-C4 163°; C6-C7-C8-C9 178°; C7-C8-C9-C10 -60°; C8-C9-C10-C11 80°; C9-C10-C11-C12 -132° | 0.91
- 3: C1-O2-C3-C4 172°; C6-C7-C8-C9 -73°; C7-C8-C9-C10 177°; C8-C9-C10-C11 -179°; C9-C10-C11-C12 -114° | 2.56
- 4: C1-O2-C3-C4 160°; C6-C7-C8-C9 172°; C7-C8-C9-C10 -58°; C8-C9-C10-C11 -53°; C9-C10-C11-C12 118° | 2.62
- 5: C1-O2-C3-C4 160°; C6-C7-C8-C9 172°; C7-C8-C9-C10 -60°; C8-C9-C10-C11 -55°; C9-C10-C11-C12 -88° | 2.99

## CO[C@H]1COC[C@@H](CCCc2ccco2)Cc2ocnc21

- 1: C1-O2-C3-C4 170°; C6-C7-C8-C9 179°; C7-C8-C9-C10 58°; C8-C9-C10-C11 176°; C9-C10-C11-C12 112° | 0.00
- 2: C1-O2-C3-C4 171°; C6-C7-C8-C9 59°; C7-C8-C9-C10 -176°; C8-C9-C10-C11 62°; C9-C10-C11-C12 -119° | 0.20
- 3: C1-O2-C3-C4 169°; C6-C7-C8-C9 -69°; C7-C8-C9-C10 -179°; C8-C9-C10-C11 64°; C9-C10-C11-C12 91° | 0.27
- 4: C1-O2-C3-C4 171°; C6-C7-C8-C9 -63°; C7-C8-C9-C10 -70°; C8-C9-C10-C11 68°; C9-C10-C11-C12 64° | 0.58
- 5: C1-O2-C3-C4 60°; C6-C7-C8-C9 -60°; C7-C8-C9-C10 -58°; C8-C9-C10-C11 -174°; C9-C10-C11-C12 2° | 1.95

## NC(=O)[C@H]1CC[C@H](NC[C@H]2CCCCc3cccnc32)CS1

- 1: H23-N1-C2-O3 -163°; N1-C2-C4-C5 -153°; C6-C7-N8-C9 152°; C7-N8-C9-C10 -55°; N8-C9-C10-C11 -35° | 0.00
- 2: H23-N1-C2-O3 6°; N1-C2-C4-C5 -116°; C6-C7-N8-C9 171°; C7-N8-C9-C10 -170°; N8-C9-C10-C11 65° | 0.28
- 3: H23-N1-C2-O3 173°; N1-C2-C4-C5 168°; C6-C7-N8-C9 179°; C7-N8-C9-C10 -179°; N8-C9-C10-C11 175° | 0.99
- 4: H23-N1-C2-O3 -175°; N1-C2-C4-C5 -154°; C6-C7-N8-C9 164°; C7-N8-C9-C10 154°; N8-C9-C10-C11 163°; C2 on C4 axial; N8 on C7 axial | 2.03
- 5: H23-N1-C2-O3 -12°; N1-C2-C4-C5 178°; C6-C7-N8-C9 -179°; C7-N8-C9-C10 -56°; N8-C9-C10-C11 173° | 3.34

## NC(=O)[C@H]1CC[C@H](NC[C@@H]2CCCCc3cccnc32)CS1

- 1: H23-N1-C2-O3 174°; N1-C2-C4-C5 -85°; C6-C7-N8-C9 -66°; C7-N8-C9-C10 179°; N8-C9-C10-C11 -170°; C2 on C4 equatorial; N8 on C7 equatorial | 0.00
- 2: H23-N1-C2-O3 -3°; N1-C2-C4-C5 -143°; C6-C7-N8-C9 -56°; C7-N8-C9-C10 -166°; N8-C9-C10-C11 53°; hydrogen bond N8-H···N19 2.24 Å | 1.30
- 3: H23-N1-C2-O3 -172°; N1-C2-C4-C5 -143°; C6-C7-N8-C9 -64°; C7-N8-C9-C10 -176°; N8-C9-C10-C11 53°; hydrogen bond N8-H···N19 2.23 Å | 1.39
- 4: H23-N1-C2-O3 -173°; N1-C2-C4-C5 -139°; C6-C7-N8-C9 66°; C7-N8-C9-C10 -177°; N8-C9-C10-C11 60°; hydrogen bond N8-H···N19 2.18 Å | 1.45
- 5: H23-N1-C2-O3 169°; N1-C2-C4-C5 -117°; C6-C7-N8-C9 153°; C7-N8-C9-C10 174°; N8-C9-C10-C11 -172° | 1.75

## COC[C@H](C[S@](C)=O)OC(C)=O

- 1: C1-O2-C3-C4 -177°; O2-C3-C4-C5 53°; C3-C4-C5-S6 84°; C4-C5-S6-C7 75°; C3-C4-O9-C10 -160° | 0.00
- 2: C1-O2-C3-C4 166°; O2-C3-C4-C5 -60°; C3-C4-C5-S6 -72°; C4-C5-S6-C7 179°; C3-C4-O9-C10 -164° | 0.02
- 3: C1-O2-C3-C4 179°; O2-C3-C4-C5 48°; C3-C4-C5-S6 62°; C4-C5-S6-C7 175°; C3-C4-O9-C10 -80° | 0.40
- 4: C1-O2-C3-C4 83°; O2-C3-C4-C5 -171°; C3-C4-C5-S6 88°; C4-C5-S6-C7 77°; C3-C4-O9-C10 -158° | 0.69
- 5: C1-O2-C3-C4 178°; O2-C3-C4-C5 51°; C3-C4-C5-S6 151°; C4-C5-S6-C7 65°; C3-C4-O9-C10 -79° | 0.86

## COC[C@H](C[S@@](C)=O)OC(C)=O

- 1: C1-O2-C3-C4 177°; O2-C3-C4-C5 50°; C3-C4-C5-S6 172°; C4-C5-S6-C7 -171°; C3-C4-O9-C10 -79° | 0.00
- 2: C1-O2-C3-C4 178°; O2-C3-C4-C5 -172°; C3-C4-C5-S6 75°; C4-C5-S6-C7 176°; C3-C4-O9-C10 -157° | 0.81
- 3: C1-O2-C3-C4 84°; O2-C3-C4-C5 48°; C3-C4-C5-S6 174°; C4-C5-S6-C7 -170°; C3-C4-O9-C10 -80° | 1.01
- 4: C1-O2-C3-C4 84°; O2-C3-C4-C5 -172°; C3-C4-C5-S6 82°; C4-C5-S6-C7 -178°; C3-C4-O9-C10 -157° | 1.52